Enthalpies of homolysis (calculated, gas phase, 298.15 K, ±0.02 eV):

CC(C)C1COC(c2ccccc2)C1:

{"bond": "C-H", "radicals_formed": "CC(C)C1COC(c2cc[c]cc2)C1 + [H] (hydrogen atom)", "enthalpy_of_homolysis_ev": 4.894}
{"bond": "C-H", "radicals_formed": "CC(C)C1COC(c2c[c]ccc2)C1 + [H] (hydrogen atom)", "enthalpy_of_homolysis_ev": 4.871}
{"bond": "C-H", "radicals_formed": "CC(C)C1COC(c2[c]cccc2)C1 + [H] (hydrogen atom)", "enthalpy_of_homolysis_ev": 4.860}
{"bond": "C-H", "radicals_formed": "[CH2]C(C)C1COC(c2ccccc2)C1 + [H] (hydrogen atom)", "enthalpy_of_homolysis_ev": 4.420}
{"bond": "C-H", "radicals_formed": "CC(C)C1[CH]C(c2ccccc2)OC1 + [H] (hydrogen atom)", "enthalpy_of_homolysis_ev": 4.290}
{"bond": "C-C", "radicals_formed": "CC(C)C1C[CH]OC1 + [c]1ccccc1 (phenyl radical)", "enthalpy_of_homolysis_ev": 4.254}
{"bond": "C-H", "radicals_formed": "C[C](C)C1COC(c2ccccc2)C1 + [H] (hydrogen atom)", "enthalpy_of_homolysis_ev": 4.223}
{"bond": "C-H", "radicals_formed": "CC(C)[C]1COC(c2ccccc2)C1 + [H] (hydrogen atom)", "enthalpy_of_homolysis_ev": 4.212}
{"bond": "C-H", "radicals_formed": "CC(C)C1[CH]OC(c2ccccc2)C1 + [H] (hydrogen atom)", "enthalpy_of_homolysis_ev": 4.055}
{"bond": "C-C", "radicals_formed": "[CH3] (methyl radical) + C[CH]C1COC(c2ccccc2)C1", "enthalpy_of_homolysis_ev": 3.831}
{"bond": "C-C", "radicals_formed": "C[CH]C (isopropyl radical) + [CH]1COC(c2ccccc2)C1", "enthalpy_of_homolysis_ev": 3.739}
{"bond": "C-H", "radicals_formed": "CC(C)C1CO[C](c2ccccc2)C1 + [H] (hydrogen atom)", "enthalpy_of_homolysis_ev": 3.553}

CC1CC(Br)CO1:

{"bond": "C-H", "radicals_formed": "[CH2]C1CC(Br)CO1 + [H] (hydrogen atom)", "enthalpy_of_homolysis_ev": 4.446}
{"bond": "C-H", "radicals_formed": "CC1C[C](Br)CO1 + [H] (hydrogen atom)", "enthalpy_of_homolysis_ev": 4.203}
{"bond": "C-H", "radicals_formed": "CC1[CH]C(Br)CO1 + [H] (hydrogen atom)", "enthalpy_of_homolysis_ev": 4.149}
{"bond": "C-H", "radicals_formed": "C[C]1CC(Br)CO1 + [H] (hydrogen atom)", "enthalpy_of_homolysis_ev": 4.046}
{"bond": "C-H", "radicals_formed": "CC1CC(Br)[CH]O1 + [H] (hydrogen atom)", "enthalpy_of_homolysis_ev": 3.787}
{"bond": "C-C", "radicals_formed": "[CH3] (methyl radical) + BrC1C[CH]OC1", "enthalpy_of_homolysis_ev": 3.771}
{"bond": "C-Br", "radicals_formed": "CC1C[CH]CO1 + [Br] (bromine atom)", "enthalpy_of_homolysis_ev": 2.979}

CC1CC(C(F)(F)F)CO1:

{"bond": "C-F", "radicals_formed": "CC1CC([C](F)F)CO1 + [F] (fluorine atom)", "enthalpy_of_homolysis_ev": 5.541}
{"bond": "C-H", "radicals_formed": "[CH2]C1CC(C(F)(F)F)CO1 + [H] (hydrogen atom)", "enthalpy_of_homolysis_ev": 4.467}
{"bond": "C-H", "radicals_formed": "CC1[CH]C(C(F)(F)F)CO1 + [H] (hydrogen atom)", "enthalpy_of_homolysis_ev": 4.330}
{"bond": "C-H", "radicals_formed": "CC1C[C](C(F)(F)F)CO1 + [H] (hydrogen atom)", "enthalpy_of_homolysis_ev": 4.318}
{"bond": "C-C", "radicals_formed": "CC1C[CH]CO1 + F[C](F)F", "enthalpy_of_homolysis_ev": 4.297}
{"bond": "C-H", "radicals_formed": "C[C]1CC(C(F)(F)F)CO1 + [H] (hydrogen atom)", "enthalpy_of_homolysis_ev": 4.087}
{"bond": "C-H", "radicals_formed": "CC1CC(C(F)(F)F)[CH]O1 + [H] (hydrogen atom)", "enthalpy_of_homolysis_ev": 4.066}
{"bond": "C-C", "radicals_formed": "[CH3] (methyl radical) + FC(F)(F)C1C[CH]OC1", "enthalpy_of_homolysis_ev": 3.801}

CC1CC(C(N)=O)CO1:

{"bond": "N-H", "radicals_formed": "CC1CC(C([NH])=O)CO1 + [H] (hydrogen atom)", "enthalpy_of_homolysis_ev": 4.908}
{"bond": "C-H", "radicals_formed": "[CH2]C1CC(C(N)=O)CO1 + [H] (hydrogen atom)", "enthalpy_of_homolysis_ev": 4.468}
{"bond": "C-N", "radicals_formed": "CC1CC([C]=O)CO1 + [NH2] (amino radical)", "enthalpy_of_homolysis_ev": 4.341}
{"bond": "C-H", "radicals_formed": "CC1[CH]C(C(N)=O)CO1 + [H] (hydrogen atom)", "enthalpy_of_homolysis_ev": 4.264}
{"bond": "C-H", "radicals_formed": "CC1CC(C(N)=O)[CH]O1 + [H] (hydrogen atom)", "enthalpy_of_homolysis_ev": 4.149}
{"bond": "C-H", "radicals_formed": "C[C]1CC(C(N)=O)CO1 + [H] (hydrogen atom)", "enthalpy_of_homolysis_ev": 4.064}
{"bond": "C-H", "radicals_formed": "CC1C[C](C(N)=O)CO1 + [H] (hydrogen atom)", "enthalpy_of_homolysis_ev": 4.032}
{"bond": "C-C", "radicals_formed": "[CH3] (methyl radical) + NC(=O)C1C[CH]OC1", "enthalpy_of_homolysis_ev": 3.781}
{"bond": "C-C", "radicals_formed": "CC1C[CH]CO1 + N[C]=O", "enthalpy_of_homolysis_ev": 3.738}

CC1CC(C2CC2)CO1:

{"bond": "C-H", "radicals_formed": "CC1CC(C2[CH]C2)CO1 + [H] (hydrogen atom)", "enthalpy_of_homolysis_ev": 4.713}
{"bond": "C-H", "radicals_formed": "CC1CC([C]2CC2)CO1 + [H] (hydrogen atom)", "enthalpy_of_homolysis_ev": 4.617}
{"bond": "C-H", "radicals_formed": "[CH2]C1CC(C2CC2)CO1 + [H] (hydrogen atom)", "enthalpy_of_homolysis_ev": 4.443}
{"bond": "C-H", "radicals_formed": "CC1[CH]C(C2CC2)CO1 + [H] (hydrogen atom)", "enthalpy_of_homolysis_ev": 4.274}
{"bond": "C-C", "radicals_formed": "CC1C[CH]CO1 + [CH]1CC1", "enthalpy_of_homolysis_ev": 4.179}
{"bond": "C-H", "radicals_formed": "CC1C[C](C2CC2)CO1 + [H] (hydrogen atom)", "enthalpy_of_homolysis_ev": 4.108}
{"bond": "C-H", "radicals_formed": "CC1CC(C2CC2)[CH]O1 + [H] (hydrogen atom)", "enthalpy_of_homolysis_ev": 4.039}
{"bond": "C-H", "radicals_formed": "C[C]1CC(C2CC2)CO1 + [H] (hydrogen atom)", "enthalpy_of_homolysis_ev": 4.011}
{"bond": "C-C", "radicals_formed": "[CH3] (methyl radical) + [CH]1CC(C2CC2)CO1", "enthalpy_of_homolysis_ev": 3.726}

CC1CC(C=O)CO1:

{"bond": "C-H", "radicals_formed": "[CH2]C1CC(C=O)CO1 + [H] (hydrogen atom)", "enthalpy_of_homolysis_ev": 4.470}
{"bond": "C-H", "radicals_formed": "CC1[CH]C(C=O)CO1 + [H] (hydrogen atom)", "enthalpy_of_homolysis_ev": 4.268}
{"bond": "C-H", "radicals_formed": "C[C]1CC(C=O)CO1 + [H] (hydrogen atom)", "enthalpy_of_homolysis_ev": 4.049}
{"bond": "C-H", "radicals_formed": "CC1CC(C=O)[CH]O1 + [H] (hydrogen atom)", "enthalpy_of_homolysis_ev": 4.011}
{"bond": "C-H", "radicals_formed": "CC1CC([C]=O)CO1 + [H] (hydrogen atom)", "enthalpy_of_homolysis_ev": 3.884}
{"bond": "C-H", "radicals_formed": "CC1C[C](C=O)CO1 + [H] (hydrogen atom)", "enthalpy_of_homolysis_ev": 3.806}
{"bond": "C-C", "radicals_formed": "[CH3] (methyl radical) + O=CC1C[CH]OC1", "enthalpy_of_homolysis_ev": 3.774}
{"bond": "C-C", "radicals_formed": "CC1C[CH]CO1 + [CH]=O (formyl radical)", "enthalpy_of_homolysis_ev": 3.523}

CC1CC(Cl)CO1:

{"bond": "C-H", "radicals_formed": "[CH2]C1CC(Cl)CO1 + [H] (hydrogen atom)", "enthalpy_of_homolysis_ev": 4.447}
{"bond": "C-H", "radicals_formed": "CC1[CH]C(Cl)CO1 + [H] (hydrogen atom)", "enthalpy_of_homolysis_ev": 4.236}
{"bond": "C-H", "radicals_formed": "CC1C[C](Cl)CO1 + [H] (hydrogen atom)", "enthalpy_of_homolysis_ev": 4.180}
{"bond": "C-H", "radicals_formed": "C[C]1CC(Cl)CO1 + [H] (hydrogen atom)", "enthalpy_of_homolysis_ev": 4.049}
{"bond": "C-H", "radicals_formed": "CC1CC(Cl)[CH]O1 + [H] (hydrogen atom)", "enthalpy_of_homolysis_ev": 3.904}
{"bond": "C-C", "radicals_formed": "[CH3] (methyl radical) + ClC1C[CH]OC1", "enthalpy_of_homolysis_ev": 3.761}
{"bond": "C-Cl", "radicals_formed": "CC1C[CH]CO1 + [Cl] (chlorine atom)", "enthalpy_of_homolysis_ev": 3.593}

CC1CC(O)CO1:

{"bond": "O-H", "radicals_formed": "CC1CC([O])CO1 + [H] (hydrogen atom)", "enthalpy_of_homolysis_ev": 4.581}
{"bond": "C-H", "radicals_formed": "[CH2]C1CC(O)CO1 + [H] (hydrogen atom)", "enthalpy_of_homolysis_ev": 4.456}
{"bond": "C-H", "radicals_formed": "CC1[CH]C(O)CO1 + [H] (hydrogen atom)", "enthalpy_of_homolysis_ev": 4.293}
{"bond": "C-H", "radicals_formed": "CC1C[C](O)CO1 + [H] (hydrogen atom)", "enthalpy_of_homolysis_ev": 4.173}
{"bond": "C-O", "radicals_formed": "CC1C[CH]CO1 + [OH] (hydroxyl radical)", "enthalpy_of_homolysis_ev": 4.085}
{"bond": "C-H", "radicals_formed": "C[C]1CC(O)CO1 + [H] (hydrogen atom)", "enthalpy_of_homolysis_ev": 4.043}
{"bond": "C-H", "radicals_formed": "CC1CC(O)[CH]O1 + [H] (hydrogen atom)", "enthalpy_of_homolysis_ev": 4.014}
{"bond": "C-C", "radicals_formed": "[CH3] (methyl radical) + OC1C[CH]OC1", "enthalpy_of_homolysis_ev": 3.729}